**Reaction energies (calculated, isolated molecules, 298.15 K, ±3 kJ/mol)**

reaction: type, ΔH (kJ/mol), ΔG (kJ/mol), log10 K
- CN(C)COC(=O)C(N)C=O + C#N ⇌ CN(C)COC(=O)C(N)C(O)C#N: addition of hydrogen cyanide to the carbonyl group, -68.6, -22.0, 3.9
- CN(C)COC(=O)C(N)C=O + CN ⇌ CN=CC(N)C(=O)OCN(C)C + O: imine formation with methylamine, -16.2, -10.1, 1.8
- CN(C)COC(=O)C(N)C=O + OO ⇌ CN(C)COC(=O)C(N)C(=O)O + O: oxidation of the C(=O)-H group with hydrogen peroxide, -370.2, -361.4, 63.3
- CN(C)COC(=O)C(N)C=O + C ⇌ CC(=O)OCN(C)C + NCC=O: exchange of groups with methane, 15.6, 0.6, -0.1
- CN(C)COC(=O)C(N)Cc1ccccc1 + O[N+](=O)[O-] ⇌ CN(C)COC(=O)C(N)Cc1ccc([N+](=O)[O-])cc1 + O: nitration of the aromatic ring with nitric acid, -127.2, -120.2, 21.1
- CN(C)COC(=O)C(N)Cc1ccccc1 + ClCl ⇌ CN(CCl)COC(=O)C(N)Cc1ccccc1 + Cl: chlorination of a saturated carbon, -124.7, -122.6, 21.5
- CN(C)COC(=O)C(N)Cc1ccccc1 + C ⇌ CC(=O)OCN(C)C + NCCc1ccccc1: exchange of groups with methane, 25.7, 9.7, -1.7
- CN(C)COC(=O)C(N)Cc1ccccc1 + O[N+](=O)[O-] ⇌ CN(C)COC(=O)C(N)Cc1cccc([N+](=O)[O-])c1 + O: nitration of the aromatic ring with nitric acid, -129.1, -120.0, 21.0
- CN(C)COC(=O)C(N)N + ClCl ⇌ CN(CCl)COC(=O)C(N)N + Cl: chlorination of a saturated carbon, -133.4, -132.1, 23.1
- CN(C)COC(=O)C(N)N + ClCl ⇌ CN(C)COC(=O)C(N)(N)Cl + Cl: chlorination of a saturated carbon, -144.4, -141.8, 24.8
- CN(C)COC(=O)C(N)N + O ⇌ CN(C)CO + NC(N)C(=O)O: hydrolysis of the C(=O)-O bond, 14.9, 10.0, -1.7
- CN(C)COC(=O)C(N)N + C ⇌ CC(N)N + CN(C)COC=O: exchange of groups with methane, 33.0, 23.0, -4.0
- CN(C)COC(=O)C(N)O + O ⇌ CN(C)CO + NC(O)C(=O)O: hydrolysis of the C(=O)-O bond, 18.2, 13.6, -2.4
- CN(C)COC(=O)C(N)O + C ⇌ CC(=O)OCN(C)C + NCO: exchange of groups with methane, 21.4, 7.8, -1.4
- CN(C)COC(=O)C(N)O + ClCl ⇌ CN(CCl)COC(=O)C(N)O + Cl: chlorination of a saturated carbon, -129.5, -127.8, 22.4
- CN(C)COC(=O)C(N)O + ClCl ⇌ CN(C)COC(=O)C(N)(O)Cl + Cl: chlorination of a saturated carbon, -140.2, -137.8, 24.1
- CN(C)COC(=O)C(N)c1ccccc1 + ClCl ⇌ CN(C)COC(=O)C(N)c1ccc(Cl)cc1 + Cl: chlorination of the aromatic ring, -119.9, -118.9, 20.8
- CN(C)COC(=O)C(N)c1ccccc1 + O[N+](=O)[O-] ⇌ CN(C)COC(=O)C(N)c1cccc([N+](=O)[O-])c1 + O: nitration of the aromatic ring with nitric acid, -123.7, -117.2, 20.5
- CN(C)COC(=O)C(N)c1ccccc1 + C ⇌ CC(=O)OCN(C)C + NCc1ccccc1: exchange of groups with methane, 22.1, 4.0, -0.7
- CN(C)COC(=O)C(N)c1ccccc1 + O ⇌ CN(C)CO + NC(C(=O)O)c1ccccc1: hydrolysis of the C(=O)-O bond, 24.4, 14.4, -2.5
- COC(=O)C(N)C(=O)OCC#N + C ⇌ COC(=O)C(C)N + N#CCOC=O: exchange of groups with methane, 27.1, 15.8, -2.8
- COC(=O)C(N)C(=O)OCC#N + O ⇌ COC(=O)C(N)C(=O)OCC(N)=O: addition of water to the C≡N bond, -100.4, -51.3, 9.0
- COC(=O)C(N)C(=O)OCC#N + O ⇌ COC(=O)C(N)C(=O)O + N#CCO: hydrolysis of the C(=O)-O bond, 7.3, 1.4, -0.2
- COC(=O)C(N)C(=O)OCC#N + ClCl ⇌ COC(=O)C(N)C(=O)OC(Cl)C#N + Cl: chlorination of a saturated carbon, -95.1, -93.9, 16.5